## Calculated isomers (isolated molecules, 298.15 K)

### C8H9NOS (±0.02 eV)

isomer: ΔH relative to the lowest isomer listed (eV)
O/N=C(\S)Cc1ccccc1: 1.487
NCC(=S)Oc1ccccc1: 0.775
CSc1cnccc1C(C)=O: 0.505
CSc1ccc(C(C)=O)cn1: 0.108
CSc1cccc(C(C)=O)n1: 0.062
C=C(C)c1ccc(C(N)=O)s1: 0.000

### C8H12O3 (±0.009 eV)

COC/C=C\C=C/CC(=O)O: 0.125
COC/C=C\C=C\CC(=O)O: 0.077
COC/C=C/C=C\CC(=O)O: 0.067
COC/C=C/C=C/CC(=O)O: 0.000

### C11H21NO2 (±0.01 eV)

CC[C@H]1CC[C@@H](C(C)C)[C@@H]([N+](=O)[O-])C1: 0.170
CC[C@H]1CC[C@H](C(C)C)[C@H]([N+](=O)[O-])C1: 0.085
CC[C@H]1CC[C@@H](C(C)C)[C@H]([N+](=O)[O-])C1: 0.069
CC[C@H]1CC[C@H](C(C)C)[C@@H]([N+](=O)[O-])C1: 0.000

### C7H9NO3 (±0.02 eV)

COCC(=O)/C=C(\O)CC#N: 0.645
N#CCC(=O)/C=C(\O)CCO: 0.119
CO/C(O)=C/C(=O)CCC#N: 0.000

### C10H15NO2 (±0.01 eV)

CC#C/C=N/OC(=O)CC(C)(C)C: 0.023
CC#C/C=N\OC(=O)CC(C)(C)C: 0.000

### C9H11FO (±0.009 eV)

C=C/C=C(/CC=C)C(=O)CF: 0.087
C=C/C=C(\CC=C)C(=O)CF: 0.000

### C11H18N2O (±0.03 eV)

C=C[C@H](N/C=C\NC(C)=O)C1CCC1: 1.575
c1cc(CCCN2CCCNC2)co1: 1.244
COc1ccc([C@H](N)CN(C)C)cc1: 1.052
CC(C)(C)[C@H](O)c1cccc(NN)c1: 0.759
N[C@H]1CCCC[C@@H]1[C@H](O)n1cccc1: 0.000

### C5H9FO (±0.014 eV)

COC[C@H]1C[C@@H]1F: 1.659
CO[C@H]1C[C@H]1CF: 1.565
CO[C@H]1CC[C@@H]1F: 1.237
OC[C@H]1C[C@H]1CF: 1.091
O[C@H]1CC[C@@H]1CF: 0.902
OC[C@H]1CC[C@H]1F: 0.895
FC[C@H]1CCCO1: 0.478
O[C@H]1CC[C@H](F)C1: 0.000